Effects of one substituent (computed, gas phase, 298.15 K, ±0.03 eV):

Bond dissociation enthalpy:

substituent: molecule, product, bond dissociation enthalpy (eV)
- methyl: CCCc1cccc(N)c1, CCCc1[c]c(N)ccc1 + [H], 4.902
- H: CCc1cccc(N)c1, CCc1[c]c(N)ccc1 + [H], 4.903
- dimethylamino: CN(C)CCc1cccc(N)c1, CN(C)CCc1[c]c(N)ccc1 + [H], 4.905
- trifluoromethyl: Nc1cccc(CCC(F)(F)F)c1, Nc1[c]c(CCC(F)(F)F)ccc1 + [H], 4.912
- bromo: Nc1cccc(CCBr)c1, Nc1[c]c(CCBr)ccc1 + [H], 4.913
- acetamido: CC(=O)NCCc1cccc(N)c1, CC(=O)NCCc1[c]c(N)ccc1 + [H], 4.915
- acetoxy: CC(=O)OCCc1cccc(N)c1, CC(=O)OCCc1[c]c(N)ccc1 + [H], 4.915
- phenyl: Nc1cccc(CCc2ccccc2)c1, Nc1[c]c(CCc2ccccc2)ccc1 + [H], 4.918

Deprotonation enthalpy:

substituent: molecule, product, deprotonation enthalpy (eV)
- trifluoromethyl: CC(CC(F)(F)F)OC(=O)Cc1ccc(Cl)cc1, CC(CC(F)(F)F)OC(=O)[CH-]c1ccc(Cl)cc1, 14.821
- bromo: CC(CBr)OC(=O)Cc1ccc(Cl)cc1, CC(CBr)OC(=O)[CH-]c1ccc(Cl)cc1, 14.838
- acetamido: CC(=O)NCC(C)OC(=O)Cc1ccc(Cl)cc1, CC(=O)NCC(C)OC(=O)[CH-]c1ccc(Cl)cc1, 14.920
- H: CC(C)OC(=O)Cc1ccc(Cl)cc1, CC(C)OC(=O)[CH-]c1ccc(Cl)cc1, 15.078
- dimethylamino: CC(CN(C)C)OC(=O)Cc1ccc(Cl)cc1, CC(CN(C)C)OC(=O)[CH-]c1ccc(Cl)cc1, 15.127
- isopropenyl: C=C(C)CC(C)OC(=O)Cc1ccc(Cl)cc1, C=C(C)CC(C)OC(=O)[CH-]c1ccc(Cl)cc1, 15.133

Proton affinity:

substituent: molecule, product, proton affinity (eV)
- bromo: CC(Br)OO, CC(Br)[OH+]O, 7.342
- cyanomethyl: CC(CC#N)OO, CC(CC#N)[OH+]O, 7.613
- 4-fluorophenyl: CC(OO)c1ccc(F)cc1, CC([OH+]O)c1ccc(F)cc1, 8.091
- tert-butyl: CC(OO)C(C)(C)C, CC([OH+]O)C(C)(C)C, 8.162
- trimethylsilyl: CC(OO)[Si](C)(C)C, CC([OH+]O)[Si](C)(C)C, 8.216
- hydroxymethyl: CC(CO)OO, CC(CO)[OH+]O, 8.240
- benzyl: CC(Cc1ccccc1)OO, CC(Cc1ccccc1)[OH+]O, 8.336
- 2-hydroxyethyl: CC(CCO)OO, CC(CCO)[OH+]O, 8.825